**Isomers, computed (gas phase, 298.15 K)**

C7H11BrO (±0.8 kJ/mol)

{"isomer": "COC[C@H]1C[C@@H]1/C=C\\Br", "relative_enthalpy_kj_per_mol": 0}
{"isomer": "COC[C@H]1C[C@H]1/C=C\\Br", "relative_enthalpy_kj_per_mol": 6}
{"isomer": "COC[C@H]1C[C@H]1/C=C/Br", "relative_enthalpy_kj_per_mol": 7}
{"isomer": "COC[C@H]1C[C@@H]1/C=C/Br", "relative_enthalpy_kj_per_mol": 7}

C4H8B2O6 (±0.9 kJ/mol)

{"isomer": "O=C(/C=C\\B(O)O)OCB(O)O", "relative_enthalpy_kj_per_mol": 0}
{"isomer": "O=C(/C=C/B(O)O)OCB(O)O", "relative_enthalpy_kj_per_mol": 15}

C13H16O2 (±1 kJ/mol)

{"isomer": "CO[C@H]1C[C@H](c2ccccc2)CCC1=O", "relative_enthalpy_kj_per_mol": 0}
{"isomer": "CO[C@H]1C[C@@H](c2ccccc2)CCC1=O", "relative_enthalpy_kj_per_mol": 2}

C5H9FO2 (±0.8 kJ/mol)

{"isomer": "CO[C@H]1CO[C@H](F)C1", "relative_enthalpy_kj_per_mol": 0}
{"isomer": "CO[C@H]1CO[C@@H](F)C1", "relative_enthalpy_kj_per_mol": 3}

C7H11NO5 (±2 kJ/mol)

{"isomer": "CC(=O)OCC(=O)N(C)CC(=O)O", "relative_enthalpy_kj_per_mol": 0}
{"isomer": "CC(=O)O[C@H]1CN(C(=O)O)CCO1", "relative_enthalpy_kj_per_mol": 2}
{"isomer": "COC(=O)CN(C=O)CC(=O)OC", "relative_enthalpy_kj_per_mol": 60}
{"isomer": "CC(=O)CC(=O)O[C@H](C)C[N+](=O)[O-]", "relative_enthalpy_kj_per_mol": 308}

C17H32Si (±1.2 kJ/mol)

{"isomer": "C[Si](C)(C)[C@]12CCC[C@H]3CCCCC[C@@H]3[C@H]1CC2", "relative_enthalpy_kj_per_mol": 0}
{"isomer": "C[Si](C)(C)[C@]12CCC[C@@H]3CCCCC[C@@H]3[C@H]1CC2", "relative_enthalpy_kj_per_mol": 11}
{"isomer": "C[Si](C)(C)[C@]12CCC[C@@H]3CCCCC[C@H]3[C@@H]1CC2", "relative_enthalpy_kj_per_mol": 16}
{"isomer": "C[Si](C)(C)[C@]12CCC[C@H]3CCCCC[C@H]3[C@H]1CC2", "relative_enthalpy_kj_per_mol": 23}

C6H9Cl (±1.4 kJ/mol)

{"isomer": "Cl[C@H]1[C@@H]2CCC[C@H]12", "relative_enthalpy_kj_per_mol": 0}
{"isomer": "C/C=C/C=C/CCl", "relative_enthalpy_kj_per_mol": 11}
{"isomer": "C/C=C/[C@H]1C[C@@H]1Cl", "relative_enthalpy_kj_per_mol": 60}
{"isomer": "C#CC(C)(C)CCl", "relative_enthalpy_kj_per_mol": 73}

C12H15NO2S (±1.1 kJ/mol)

{"isomer": "C=CO[C@H](/C=C/c1ccc(N)cc1)[S@@](C)=O", "relative_enthalpy_kj_per_mol": 0}
{"isomer": "C=CO[C@H](/C=C/c1ccc(N)cc1)[S@](C)=O", "relative_enthalpy_kj_per_mol": 1}
{"isomer": "C=CO[C@H](/C=C\\c1ccc(N)cc1)[S@](C)=O", "relative_enthalpy_kj_per_mol": 2}
{"isomer": "C=CO[C@H](/C=C\\c1ccc(N)cc1)[S@@](C)=O", "relative_enthalpy_kj_per_mol": 4}